**Reaction enthalpies from bond strengths (calculated, gas phase, 298.15 K, bond dissociation enthalpies in kJ/mol, ±1.8 kJ/mol)**

O=C([SiH3])C=CCO + [H][H] -> CO + C=CC(=O)[SiH3]; broken C-C in O=C([SiH3])C=CCO 408.0, H-H in [H][H] 435.4; formed C-H in CO 401.6, C-H in C=CC(=O)[SiH3] 462.2; ΔH 843.4 - 863.8 = -20.4 kJ/mol